Calculated electron affinities of radicals (isolated molecules, 298.15 K, machine-learned potential, ±2 kJ/mol):

radical,anion,electron affinity (kJ/mol)
[O]B(O)C1C=CCOO1,[O-]B(O)C1C=CCOO1,298.4